Tautomeric equilibria (computed, gas phase, 298.15 K, ±1.4 to 3 kJ/mol):

| tautomer A | tautomer B | ΔH (A to B) (kJ/mol) | ΔG (A to B) (kJ/mol) |
| --- | --- | --- | --- |
| CC(=O)C=C(O)C=O | CC(=O)CC(=O)C=O | 19.4 | 15.2 |
| C=C(O)C=C(O)C=O | CC(=O)CC(=O)C=O | -28.5 | -35.7 |
| C=C(O)CC(=O)C=O | CC(=O)CC(=O)C=O | -50.0 | -54.5 |
| CC(O)=CC(=O)C=O | CC(=O)CC(=O)C=O | 18.0 | 12.9 |
| CC(=O)N=C(O)C(=O)C(=O)O | CC(=O)NC(=O)C(=O)C(=O)O | -52.6 | -53.1 |
| C=C(O)NC(=O)C(=O)C(=O)O | CC(=O)NC(=O)C(=O)C(=O)O | -72.8 | -77.1 |
| C=C(O)N=C(O)C(=O)C(=O)O | CC(=O)NC(=O)C(=O)C(=O)O | -128.7 | -129.4 |
| CC(O)=NC(=O)C(=O)C(=O)O | CC(=O)NC(=O)C(=O)C(=O)O | -45.6 | -44.9 |
| C=C(O)NC(=O)C(=O)Cl | CC(=O)NC(=O)C(=O)Cl | -70.8 | -73.1 |
| CC(=O)N=C(O)C(=O)Cl | CC(=O)NC(=O)C(=O)Cl | -53.4 | -54.3 |
| C=C(O)N=C(O)C(=O)Cl | CC(=O)NC(=O)C(=O)Cl | -126.0 | -128.4 |
| CC(O)=NC(=O)C(=O)Cl | CC(=O)NC(=O)C(=O)Cl | -47.3 | -45.5 |
| CC(O)=NC(=O)C(=O)c1ccc(N)cc1 | CC(=O)NC(=O)C(=O)c1ccc(N)cc1 | -53.7 | -52.2 |
| C=C(O)N=C(O)C(=O)c1ccc(N)cc1 | CC(=O)NC(=O)C(=O)c1ccc(N)cc1 | -119.4 | -121.7 |
| C=C(O)NC(=O)C(=O)C1C=CC(=N)C=C1 | CC(=O)NC(=O)C(=O)c1ccc(N)cc1 | -195.0 | -196.5 |
| CC(=O)NC(=O)C(O)=C1C=CC(=N)C=C1 | CC(=O)NC(=O)C(=O)c1ccc(N)cc1 | -119.0 | -118.7 |
| C=C(O)OC(=O)C(=O)C(=O)O | CC(=O)OC(=O)C(=O)C(=O)O | -95.6 | -95.6 |
| CC(=O)OC(=O)C(O)=C1CCC1 | CC(=O)OC(=O)C(=O)C1CCC1 | -19.5 | -18.3 |
| C=C(O)OC(=O)C(=O)C1CCC1 | CC(=O)OC(=O)C(=O)C1CCC1 | -89.9 | -92.9 |
| C=C(O)OC(=O)C(O)=C1CCC1 | CC(=O)OC(=O)C(=O)C1CCC1 | -94.3 | -97.1 |
| C=C(O)OC(=O)C(=O)c1ccc(C#N)cc1 | CC(=O)OC(=O)C(=O)c1ccc(C#N)cc1 | -91.2 | -93.5 |
| CC(C)(C)C(=O)C(O)=C1CC1 | CC(C)(C)C(=O)C(=O)C1CC1 | -71.5 | -73.1 |
| CC(C)(C)C(O)C(=O)C1=CC1 | CC(C)(C)C(=O)C(=O)C1CC1 | -156.9 | -155.3 |
| CC(C)(C)C(O)C(=O)C1C=C1 | CC(C)(C)C(=O)C(=O)C1CC1 | -145.7 | -146.5 |
| CC(C)=C(O)C(=O)Br | CC(C)C(=O)C(=O)Br | -12.0 | -11.0 |
| C=C(C)C(=O)C(O)C(F)(F)F | CC(C)C(=O)C(=O)C(F)(F)F | 2.4 | -0.7 |
| CC(C)=C(O)C(=O)C(F)(F)F | CC(C)C(=O)C(=O)C(F)(F)F | -13.6 | -15.2 |
| C=C(C)C(O)=C(O)C(F)(F)F | CC(C)C(=O)C(=O)C(F)(F)F | -44.3 | -46.2 |
| C=C(C)C(O)C(=O)C(F)(F)F | CC(C)C(=O)C(=O)C(F)(F)F | -32.9 | -33.8 |
| CC(C)C(=O)C(O)=Cc1ccccc1 | CC(C)C(=O)C(=O)Cc1ccccc1 | 2.3 | -0.8 |
| CC(C)=C(O)C(=O)Cc1ccccc1 | CC(C)C(=O)C(=O)Cc1ccccc1 | -25.9 | -26.8 |
| CC(C)=C(O)C(O)=Cc1ccccc1 | CC(C)C(=O)C(=O)Cc1ccccc1 | -62.0 | -62.9 |
| C=C(C)C(O)=C(O)Cc1ccccc1 | CC(C)C(=O)C(=O)Cc1ccccc1 | -76.0 | -77.9 |
| CC(C)=C(O)C=O | CC(C)C(=O)C=O | 2.3 | 1.1 |